# Calculated effects of one substituent (gas phase, 298.15 K, machine-learned potential, ±0.02 eV)

## Bond dissociation enthalpy

substituent     molecule                        product                                bond dissociation enthalpy (eV)
cyclopropyl     CC(=O)CCc1cccc(C2CC2)c1         [CH2]CC(C)=O + [c]1cccc(C2CC2)c1       4.454
methyl          CC(=O)CCc1cccc(C)c1             [CH2]CC(C)=O + Cc1c[c]ccc1             4.463
amino           CC(=O)CCc1cccc(N)c1             [CH2]CC(C)=O + Nc1c[c]ccc1             4.466
ethyl           CCc1cccc(CCC(C)=O)c1            CCc1c[c]ccc1 + [CH2]CC(C)=O            4.472
isopropyl       CC(=O)CCc1cccc(C(C)C)c1         [CH2]CC(C)=O + CC(C)c1c[c]ccc1         4.473
tert-butyl      CC(=O)CCc1cccc(C(C)(C)C)c1      [CH2]CC(C)=O + CC(C)(C)c1c[c]ccc1      4.477
fluoro          CC(=O)CCc1cccc(F)c1             [CH2]CC(C)=O + Fc1c[c]ccc1             4.486
chloro          CC(=O)CCc1cccc(Cl)c1            [CH2]CC(C)=O + Clc1c[c]ccc1            4.491
bromo           CC(=O)CCc1cccc(Br)c1            [CH2]CC(C)=O + Brc1c[c]ccc1            4.491
carboxy         CC(=O)CCc1cccc(C(=O)O)c1        [CH2]CC(C)=O + O=C(O)c1c[c]ccc1        4.509
methylsulfonyl  CC(=O)CCc1cccc(S(C)(=O)=O)c1    [CH2]CC(C)=O + CS(=O)(=O)c1c[c]ccc1    4.536
nitro           CC(=O)CCc1cccc([N+](=O)[O-])c1  [CH2]CC(C)=O + O=[N+]([O-])c1c[c]ccc1  4.539

## Deprotonation enthalpy

substituent     molecule                                  product                       deprotonation enthalpy (eV)
carbamoyl       NC(=O)CC(=O)CC1CCC1                       NC(=O)[CH-]C(=O)CC1CCC1       14.720
difluoromethyl  O=C(CC(F)F)CC1CCC1                        O=C([CH-]C(F)F)CC1CCC1        15.142
4-methylphenyl  Cc1ccc(CC(=O)CC2CCC2)cc1                  Cc1ccc([CH-]C(=O)CC2CCC2)cc1  15.174
hydroxy         O=C(CO)CC1CCC1                            O=C([CH-]O)CC1CCC1            15.628
methoxy         COCC(=O)CC1CCC1                           CO[CH-]C(=O)CC1CCC1           15.744
H               (2-oxopropyl)cyclobutane (CC(=O)CC1CCC1)  [CH2-]C(=O)CC1CCC1            15.910

## Hydrogenation of the C=O bond with [H][H]

substituent  molecule                     product                     reaction enthalpy (eV)
chloro       N#Cc1ccc(CC(Cl)C=O)cc1       N#Cc1ccc(CC(Cl)CO)cc1       -0.943
carboxy      N#Cc1ccc(CC(C=O)C(=O)O)cc1   N#Cc1ccc(CC(CO)C(=O)O)cc1   -0.918
2-thienyl    N#Cc1ccc(CC(C=O)c2cccs2)cc1  N#Cc1ccc(CC(CO)c2cccs2)cc1  -0.788
cyclopropyl  N#Cc1ccc(CC(C=O)C2CC2)cc1    N#Cc1ccc(CC(CO)C2CC2)cc1    -0.771
methyl       CC(C=O)Cc1ccc(C#N)cc1        CC(CO)Cc1ccc(C#N)cc1        -0.766
isopropenyl  C=C(C)C(C=O)Cc1ccc(C#N)cc1   C=C(C)C(CO)Cc1ccc(C#N)cc1   -0.758
H            N#Cc1ccc(CCC=O)cc1           N#Cc1ccc(CCCO)cc1           -0.753